Calculated vibrations (gas phase, harmonic)

CNCOc1nnno1, C3H6N4O2

Harmonic vibrations (cm^-1): 62, 76, 149, 184, 209, 325, 358, 438, 603, 647, 675, 735, 751, 785, 848, 972, 1006, 1034, 1047, 1133, 1161, 1219, 1275, 1342, 1386, 1414, 1445, 1464, 1501, 1504, 1518, 1549, 1629, 3021, 3097, 3109, 3142, 3184, 3577
Zero-point energy: 297 kJ/mol
Entropy at 298.15 K (vibrations below 60 cm^-1 counted as 60): 379.4 J/(mol K)
Rotational constants (GHz): 4.067, 1.037, 0.976

COC(=O)c1cc(O)cc(CN)c1, C9H11NO3

Harmonic vibrations (cm^-1): 38, 49, 101, 126, 155, 163, 205, 223, 241, 274, 304, 328, 355, 401, 414, 499, 541, 556, 559, 624, 695, 774, 786, 854, 891, 906, 910, 924, 975, 1016, 1023, 1039, 1085, 1132, 1175, 1186, 1187, 1198, 1223, 1271, 1292, 1326, 1358, 1369, 1426, 1477, 1495, 1496, 1508, 1512, 1526, 1648, 1660, 1667, 1778, 3006, 3059, 3065, 3147, 3175, 3180, 3202, 3230, 3504, 3593, 3842
Zero-point energy: 508 kJ/mol
Entropy at 298.15 K (vibrations below 60 cm^-1 counted as 60): 467.9 J/(mol K)
Rotational constants (GHz): 1.334, 0.465, 0.350

C=C[C@H](CCO)O/C=C\OC(F)(F)F, C8H11F3O3

Harmonic vibrations (cm^-1): 11, 20, 44, 64, 71, 79, 127, 152, 184, 221, 235, 294, 373, 394, 425, 447, 492, 507, 510, 534, 588, 626, 656, 691, 717, 752, 845, 877, 903, 912, 957, 959, 1004, 1022, 1065, 1097, 1115, 1131, 1162, 1173, 1206, 1239, 1256, 1269, 1291, 1313, 1324, 1328, 1357, 1390, 1404, 1425, 1450, 1465, 1472, 1517, 1693, 1756, 2989, 3016, 3045, 3098, 3100, 3143, 3162, 3201, 3239, 3256, 3806
Zero-point energy: 500 kJ/mol
Entropy at 298.15 K (vibrations below 60 cm^-1 counted as 60): 516.4 J/(mol K)
Rotational constants (GHz): 1.091, 0.330, 0.271

OC[C@H](CCC[C@@H]1CCCCNCC1)c1ccccc1, C18H29NO

Harmonic vibrations (cm^-1): 13, 22, 31, 45, 62, 91, 95, 146, 150, 166, 177, 197, 225, 248, 264, 274, 303, 329, 345, 361, 383, 411, 434, 438, 454, 482, 516, 522, 545, 563, 606, 628, 705, 713, 726, 749, 763, 778, 791, 824, 842, 861, 867, 886, 929, 931, 952, 963, 989, 1002, 1004, 1006, 1017, 1026, 1044, 1054, 1056, 1074, 1080, 1088, 1099, 1106, 1116, 1120, 1138, 1165, 1173, 1181, 1193, 1200, 1201, 1207, 1224, 1233, 1246, 1262, 1285, 1299, 1305, 1316, 1323, 1330, 1336, 1349, 1352, 1354, 1378, 1382, 1385, 1389, 1396, 1400, 1404, 1407, 1412, 1426, 1427, 1477, 1482, 1485, 1487, 1488, 1492, 1495, 1504, 1510, 1512, 1514, 1527, 1532, 1630, 1651, 2957, 2977, 2996, 3005, 3009, 3017, 3020, 3023, 3026, 3034, 3045, 3050, 3051, 3059, 3062, 3068, 3071, 3073, 3077, 3080, 3094, 3096, 3170, 3174, 3186, 3195, 3207, 3577, 3810
Zero-point energy: 1171 kJ/mol
Entropy at 298.15 K (vibrations below 60 cm^-1 counted as 60): 605.2 J/(mol K)
Rotational constants (GHz): 0.566, 0.157, 0.136

FC(F)(F)CC=C=Cc1cccs1, C9H7F3S

Harmonic vibrations (cm^-1): 20, 32, 39, 81, 110, 164, 224, 285, 321, 356, 370, 460, 500, 526, 542, 576, 582, 648, 662, 676, 710, 762, 768, 838, 860, 872, 895, 914, 925, 1021, 1062, 1099, 1126, 1147, 1182, 1223, 1244, 1279, 1304, 1319, 1368, 1397, 1450, 1476, 1489, 1577, 2019, 3072, 3137, 3153, 3155, 3210, 3227, 3254
Zero-point energy: 363 kJ/mol
Entropy at 298.15 K (vibrations below 60 cm^-1 counted as 60): 463.6 J/(mol K)
Rotational constants (GHz): 1.680, 0.309, 0.280

C=CCC(=C)/C=C/Br, C7H9Br

Harmonic vibrations (cm^-1): 68, 78, 135, 153, 156, 226, 262, 375, 455, 471, 559, 645, 710, 773, 811, 876, 918, 934, 940, 952, 967, 1010, 1023, 1130, 1224, 1237, 1309, 1315, 1324, 1362, 1447, 1458, 1486, 1626, 1674, 1692, 3034, 3080, 3139, 3147, 3154, 3169, 3235, 3238, 3240
Zero-point energy: 360 kJ/mol
Entropy at 298.15 K (vibrations below 60 cm^-1 counted as 60): 406.4 J/(mol K)
Rotational constants (GHz): 2.160, 0.628, 0.501